# Heats of reaction (computed, isolated molecules, 298.15 K, machine-learned potential, ±0.6 kcal/mol)

reaction: type, reaction enthalpy (kcal/mol)
OC1NCC2CCCC21 ⇌ O=C1NCC2CCCC12 + [H][H]: loss of hydrogen from the alcohol, -1.0